A relaxed molecule: calculated positions (Å); atoms in the order of the SMILES, hydrogens last

atom,x (Å),y (Å),z (Å)
C1,0.741,-0.731,-1.936
C2,-0.196,-0.671,-0.763
C3,-1.349,-1.366,-0.751
Si4,-2.582,-1.404,0.636
C5,0.203,0.213,0.377
C6,1.677,0.298,0.851
C7,1.449,1.797,1.140
C8,0.258,1.750,0.159
H9,0.283,-1.255,-2.772
H10,1.661,-1.251,-1.667
H11,1.027,0.269,-2.268
H12,-1.579,-1.953,-1.638
H13,-1.949,-1.741,1.929
H14,-3.266,-0.103,0.804
H15,-3.603,-2.428,0.337
H16,-0.427,0.015,1.247
H17,2.365,0.166,0.016
H18,1.979,-0.352,1.669
H19,1.110,1.954,2.162
H20,2.261,2.485,0.923
H21,0.576,1.989,-0.855
H22,-0.638,2.319,0.396

Bonds of each atom but hydrogen, with their lengths:
C1: C2 1.502, H9 1.088, H10 1.090, H11 1.092
C2: C1 1.502, C3 1.346, C5 1.497
C3: C2 1.346, Si4 1.856, H12 1.088
Si4: C3 1.856, H13 1.479, H14 1.479, H15 1.477
C5: C2 1.497, C6 1.551, C8 1.553, H16 1.092
C6: C5 1.551, C7 1.544, H17 1.090, H18 1.088
C7: C6 1.544, C8 1.544, H19 1.088, H20 1.086
C8: C5 1.553, C7 1.544, H21 1.089, H22 1.088

Double bond: C2=C3

SMILES: C/C(=C/[SiH3])C1CCC1